Tautomers (computed, isolated molecules, 298.15 K, ±0.6 kcal/mol)

tautomer A: tautomer B, ΔH (A to B) (kcal/mol), ΔG (A to B) (kcal/mol), B at equilibrium (%)
- CC(C)=CC(=O)C(=O)C1C=CNC=C1: C=C(C)CC(=O)C(O)c1ccncc1, -18.7, -17.2, >99
- CC(C)=CC(O)C(=O)c1ccncc1: C=C(C)CC(=O)C(O)c1ccncc1, 0.1, 0.2, 41
- CC(C)=CC(O)=C(O)c1ccncc1: C=C(C)CC(=O)C(O)c1ccncc1, -3.7, -3.8, >99
- C=C(C)CC(O)=C(O)c1ccncc1: C=C(C)CC(=O)C(O)c1ccncc1, -7.3, -7.6, >99
- CC=CC(=O)C(O)N(C)C: C=CCC(=O)C(O)N(C)C, 4.7, 4.9, <1
- CC=CC(O)C(=O)N(C)C: C=CCC(=O)C(O)N(C)C, 14.8, 15.7, <1
- CC=CC(O)=C(O)N(C)C: C=CCC(=O)C(O)N(C)C, -4.9, -4.5, >99
- C=CCC(O)=C(O)N(C)C: C=CCC(=O)C(O)N(C)C, -10.8, -10.6, >99
- C=CCC(O)C(=O)Oc1ccccc1: C=CCC(=O)C(O)Oc1ccccc1, 10.1, 10.5, <1
- CC=CC(O)C(=O)Oc1ccccc1: C=CCC(=O)C(O)Oc1ccccc1, 11.6, 12.0, <1
- CC=CC(O)=C(O)Oc1ccccc1: C=CCC(=O)C(O)Oc1ccccc1, -6.2, -6.0, >99
- CC=CC(=O)C(O)Oc1ccccc1: C=CCC(=O)C(O)Oc1ccccc1, 4.5, 4.8, <1
- CC=CC(O)=C(O)c1ccc(Cl)cc1: C=CCC(=O)C(O)c1ccc(Cl)cc1, -1.4, -1.4, 92
- C=CC=C(O)C(O)c1ccc(Cl)cc1: C=CCC(=O)C(O)c1ccc(Cl)cc1, -7.9, -7.9, >99
- CC=CC(=O)C(O)c1ccc(Cl)cc1: C=CCC(=O)C(O)c1ccc(Cl)cc1, 4.3, 4.6, <1
- C=CCC(O)C(=O)c1ccc(Cl)cc1: C=CCC(=O)C(O)c1ccc(Cl)cc1, 1.5, 1.2, 11
- CC=CC(=O)C(O)CC: C=CCC(O)C(=O)CC, 4.0, 3.8, <1
- C=CCC(=O)C(O)CC: C=CCC(O)C(=O)CC, -0.7, -0.8, 80
- CCCC(=O)C(=O)CC: C=CCC(O)C(=O)CC, 11.7, 12.3, <1
- C=CC(O)C(O)=CCC: C=CCC(O)C(=O)CC, -12.7, -12.7, >99
- C=CCCC(O)C(=O)F: C=CCCC(=O)C(O)F, 7.6, 7.5, <1
- C=CCC=C(O)C(O)F: C=CCCC(=O)C(O)F, -9.1, -9.7, >99
- C=CCCC(O)=C(O)F: C=CCCC(=O)C(O)F, -16.0, -15.8, >99